Binding of pairs of molecules, computed (gas phase, best geometry found, against the relaxed molecules far apart, ±0.004 eV):

pair,energy gained on contact (eV),closest contact
chloromethane (CCl) with fluoroform (FC(F)F),0.128,H···F 2.65 Å